**Computed bond dissociation enthalpies (gas phase, 298.15 K, ±0.5 kcal/mol)**

CC(=O)Oc1cccc(NCN)c1

bond: radicals formed | bond dissociation enthalpy (kcal/mol)
C-N: CC(=O)Oc1cccc([NH])c1 + [CH2]N | 70.5
C-O: acetyl radical (C[C]=O) + NCNc1cccc([O])c1 | 75.8
C-N: [CH2]Nc1cccc(OC(C)=O)c1 + amino radical ([NH2]) | 81.1
N-H: CC(=O)Oc1cccc([N]CN)c1 + hydrogen atom ([H]) | 90.1
C-H: CC(=O)Oc1cccc(N[CH]N)c1 + hydrogen atom ([H]) | 91.3
C-C: methyl radical ([CH3]) + NCNc1cccc(O[C]=O)c1 | 94.3
C-H: [CH2]C(=O)Oc1cccc(NCN)c1 + hydrogen atom ([H]) | 98.4
C-O: CC([O])=O + NCNc1c[c]ccc1 | 100.7
C-N: CC(=O)Oc1c[c]ccc1 + [NH]CN | 101.6
N-H: CC(=O)Oc1cccc(NC[NH])c1 + hydrogen atom ([H]) | 102.6
C-H: CC(=O)Oc1[c]c(NCN)ccc1 + hydrogen atom ([H]) | 112.2
C-H: CC(=O)Oc1c[c]cc(NCN)c1 + hydrogen atom ([H]) | 112.7
C-H: CC(=O)Oc1cc[c]c(NCN)c1 + hydrogen atom ([H]) | 113.7
C-H: CC(=O)Oc1[c]ccc(NCN)c1 + hydrogen atom ([H]) | 115.8

N#CC(CB(O)O)C(F)F

C-C: N#C[CH]C(F)F + [CH2]B(O)O | 81.1
C-C: N#C[CH]CB(O)O + F[CH]F | 82.8
C-H: N#C[C](CB(O)O)C(F)F + hydrogen atom ([H]) | 91.3
C-H: N#CC([CH]B(O)O)C(F)F + hydrogen atom ([H]) | 97.7
C-H: N#CC(CB(O)O)[C](F)F + hydrogen atom ([H]) | 102.7
C-B: [CH2]C(C#N)C(F)F + O[B]O | 105.5
C-C: [C]#N + OB(O)C[CH]C(F)F | 114.9
O-H: N#CC(CB([O])O)C(F)F + hydrogen atom ([H]) | 115.9
C-F: N#CC([CH]F)CB(O)O + fluorine atom ([F]) | 121.2
B-O: N#CC(C[B]O)C(F)F + hydroxyl radical ([OH]) | 149.6